# Tautomeric equilibria, computed (isolated molecules, 298.15 K, ±0.3 kcal/mol)

| tautomer A | tautomer B | ΔH (A to B) (kcal/mol) | ΔG (A to B) (kcal/mol) |
| --- | --- | --- | --- |
| NC(=O)C=CBr | N=C(O)C=CBr | 10.8 | 11.8 |